Computed conformers (gas phase, atoms numbered as in the SMILES, hydrogens last, ±0.4 kJ/mol)

[SiH3]/N=C/C=C\CCl:

| conformer | shape | ΔE (kJ/mol) |
| --- | --- | --- |
| 1 | N2-C3-C4-C5 179°; C4-C5-C6-Cl7 112° | 0.0 |
| 2 | N2-C3-C4-C5 -15°; C4-C5-C6-Cl7 -155° | 2.5 |

CC(=O)O/C=C\C=O:

| conformer | shape | ΔE (kJ/mol) |
| --- | --- | --- |
| 1 | C1-C2-O4-C5 180°; C2-O4-C5-C6 180°; C5-C6-C7-O8 -180° | 0.0 |
| 2 | C1-C2-O4-C5 -178°; C2-O4-C5-C6 -179°; C5-C6-C7-O8 1° | 10.7 |
| 3 | C1-C2-O4-C5 -1°; C2-O4-C5-C6 176°; C5-C6-C7-O8 -180° | 28.8 |

COc1ccc(/C=C/C=O)cc1:

| conformer | shape | ΔE (kJ/mol) |
| --- | --- | --- |
| 1 | C1-O2-C3-C4 179°; C5-C6-C7-C8 -1°; C7-C8-C9-O10 179° | 0.0 |
| 2 | C1-O2-C3-C4 0°; C5-C6-C7-C8 -5°; C7-C8-C9-O10 180° | 0.7 |
| 3 | C1-O2-C3-C4 -1°; C5-C6-C7-C8 179°; C7-C8-C9-O10 1° | 8.3 |
| 4 | C1-O2-C3-C4 180°; C5-C6-C7-C8 -179°; C7-C8-C9-O10 -1° | 9.5 |

COc1ccc(/C=C\C=O)cc1:

| conformer | shape | ΔE (kJ/mol) |
| --- | --- | --- |
| 1 | C1-O2-C3-C4 -179°; C5-C6-C7-C8 -143°; C7-C8-C9-O10 -172° | 0.0 |
| 2 | C1-O2-C3-C4 0°; C5-C6-C7-C8 0°; C7-C8-C9-O10 1° | 7.5 |
| 3 | C1-O2-C3-C4 0°; C5-C6-C7-C8 177°; C7-C8-C9-O10 5° | 8.5 |
| 4 | C1-O2-C3-C4 178°; C5-C6-C7-C8 -89°; C7-C8-C9-O10 -2° | 25.6 |

O=C/C=C\C=O:

| conformer | shape | ΔE (kJ/mol) |
| --- | --- | --- |
| 1 | O1-C2-C3-C4 -180°; C3-C4-C5-O6 180° | 0.0 |
| 2 | O1-C2-C3-C4 180°; C3-C4-C5-O6 -1° | 4.2 |
| 3 | O1-C2-C3-C4 -44°; C3-C4-C5-O6 -44° | 24.3 |

BrC/C=C\C1CC1:

| conformer | shape | ΔE (kJ/mol) |
| --- | --- | --- |
| 1 | Br1-C2-C3-C4 105°; C3-C4-C5-C6 147° | 0.0 |
| 2 | Br1-C2-C3-C4 112°; C3-C4-C5-C6 -119° | 4.8 |
| 3 | Br1-C2-C3-C4 -104°; C3-C4-C5-C6 -72° | 8.3 |
| 4 | Br1-C2-C3-C4 -104°; C3-C4-C5-C6 -41° | 13.5 |